Computed reaction enthalpies from bond strengths (isolated molecules, 298.15 K, bond dissociation enthalpies in kcal/mol, ±0.6 kcal/mol):

COc1cccc(C(=O)NCC(F)(F)F)c1 + Br -> CBr + O=C(NCC(F)(F)F)c1cccc(O)c1
Broken: C-O in COc1cccc(C(=O)NCC(F)(F)F)c1 66.7, Br-H in Br 87.2
Formed: C-Br in CBr 70.2, O-H in O=C(NCC(F)(F)F)c1cccc(O)c1 89.0
ΔH = 153.9 - 159.2 = -5.3 kcal/mol

COc1cccc(C(=O)NCF)c1 + O -> O=C(NCF)c1cccc(O)c1 + CO
Broken: C-O in COc1cccc(C(=O)NCF)c1 102.8, O-H in O 118.6
Formed: C-O in O=C(NCF)c1cccc(O)c1 112.3, O-H in CO 104.7
ΔH = 221.4 - 217.0 = 4.4 kcal/mol